Bond dissociation enthalpies, computed (isolated molecules, 298.15 K, from a machine-learned potential, ±0.5 kcal/mol):

CCc1cc[nH]n1:

| bond | radicals formed | bond dissociation enthalpy (kcal/mol) |
| --- | --- | --- |
| C-H | CCc1[c]c[nH]n1 + [H] (hydrogen atom) | 120.2 |
| C-H | CCc1c[c][nH]n1 + [H] (hydrogen atom) | 119.0 |
| C-C | [CH2]C (ethyl radical) + [c]1cc[nH]n1 | 108.0 |
| N-H | CCC1=N[N]C=C1 + [H] (hydrogen atom) | 105.5 |
| C-H | [CH2]Cc1cc[nH]n1 + [H] (hydrogen atom) | 101.4 |
| C-H | C[CH]c1cc[nH]n1 + [H] (hydrogen atom) | 89.6 |
| C-C | [CH3] (methyl radical) + [CH2]c1cc[nH]n1 | 79.6 |

CCc1ccn[nH]1:

| bond | radicals formed | bond dissociation enthalpy (kcal/mol) |
| --- | --- | --- |
| C-H | CCc1[c]cn[nH]1 + [H] (hydrogen atom) | 120.4 |
| C-H | CCc1c[c]n[nH]1 + [H] (hydrogen atom) | 117.0 |
| C-C | [CH2]C (ethyl radical) + [c]1ccn[nH]1 | 109.8 |
| N-H | CCC1=CC=N[N]1 + [H] (hydrogen atom) | 105.0 |
| C-H | [CH2]Cc1ccn[nH]1 + [H] (hydrogen atom) | 101.3 |
| C-H | C[CH]c1ccn[nH]1 + [H] (hydrogen atom) | 87.2 |
| C-C | [CH3] (methyl radical) + [CH2]c1ccn[nH]1 | 77.2 |

CN(C)c1cc[nH]n1:

| bond | radicals formed | bond dissociation enthalpy (kcal/mol) |
| --- | --- | --- |
| C-H | CN(C)c1[c]c[nH]n1 + [H] (hydrogen atom) | 120.1 |
| C-H | CN(C)c1c[c][nH]n1 + [H] (hydrogen atom) | 118.9 |
| C-N | C[N]C + [c]1cc[nH]n1 | 101.4 |
| C-H | [CH2]N(C)c1cc[nH]n1 + [H] (hydrogen atom) | 92.0 |
| N-H | CN(C)C1=N[N]C=C1 + [H] (hydrogen atom) | 89.7 |
| C-N | [CH3] (methyl radical) + C[N]c1cc[nH]n1 | 71.2 |

CN(C)c1ccn[nH]1:

| bond | radicals formed | bond dissociation enthalpy (kcal/mol) |
| --- | --- | --- |
| C-H | CN(C)c1[c]cn[nH]1 + [H] (hydrogen atom) | 120.3 |
| C-H | CN(C)c1c[c]n[nH]1 + [H] (hydrogen atom) | 116.3 |
| C-N | C[N]C + [c]1ccn[nH]1 | 101.1 |
| C-H | [CH2]N(C)c1ccn[nH]1 + [H] (hydrogen atom) | 92.5 |
| N-H | CN(C)C1=CC=N[N]1 + [H] (hydrogen atom) | 87.2 |
| C-N | [CH3] (methyl radical) + C[N]c1ccn[nH]1 | 65.1 |

COCc1cc[nH]n1:

| bond | radicals formed | bond dissociation enthalpy (kcal/mol) |
| --- | --- | --- |
| C-H | COCc1[c]c[nH]n1 + [H] (hydrogen atom) | 121.0 |
| C-H | COCc1c[c][nH]n1 + [H] (hydrogen atom) | 119.3 |
| N-H | COCC1=N[N]C=C1 + [H] (hydrogen atom) | 106.4 |
| C-C | [CH2]OC + [c]1cc[nH]n1 | 104.8 |
| C-H | [CH2]OCc1cc[nH]n1 + [H] (hydrogen atom) | 96.4 |
| C-H | CO[CH]c1cc[nH]n1 + [H] (hydrogen atom) | 86.8 |
| C-O | [CH3] (methyl radical) + [O]Cc1cc[nH]n1 | 83.9 |
| C-O | C[O] (methoxy radical) + [CH2]c1cc[nH]n1 | 74.9 |

COc1cc(S)[nH]n1:

| bond | radicals formed | bond dissociation enthalpy (kcal/mol) |
| --- | --- | --- |
| C-H | COc1[c]c(S)[nH]n1 + [H] (hydrogen atom) | 122.3 |
| C-O | C[O] (methoxy radical) + Sc1c[c]n[nH]1 | 107.6 |
| C-H | [CH2]Oc1cc(S)[nH]n1 + [H] (hydrogen atom) | 98.7 |
| C-S | COc1c[c][nH]n1 + [SH] (sulfanyl radical) | 94.1 |
| N-H | COC1=N[N]C(S)=C1 + [H] (hydrogen atom) | 93.4 |
| S-H | COc1cc([S])[nH]n1 + [H] (hydrogen atom) | 76.1 |
| C-O | [CH3] (methyl radical) + [O]c1cc(S)[nH]n1 | 66.0 |

COc1cc[nH]n1:

| bond | radicals formed | bond dissociation enthalpy (kcal/mol) |
| --- | --- | --- |
| C-H | COc1[c]c[nH]n1 + [H] (hydrogen atom) | 121.9 |
| C-H | COc1c[c][nH]n1 + [H] (hydrogen atom) | 119.2 |
| C-O | C[O] (methoxy radical) + [c]1cc[nH]n1 | 107.7 |
| C-H | [CH2]Oc1cc[nH]n1 + [H] (hydrogen atom) | 98.5 |
| N-H | COC1=N[N]C=C1 + [H] (hydrogen atom) | 98.1 |
| C-O | [CH3] (methyl radical) + [O]c1cc[nH]n1 | 65.6 |

CP(C)c1ccn[nH]1:

| bond | radicals formed | bond dissociation enthalpy (kcal/mol) |
| --- | --- | --- |
| C-H | CP(C)c1[c]cn[nH]1 + [H] (hydrogen atom) | 120.1 |
| C-H | CP(C)c1c[c]n[nH]1 + [H] (hydrogen atom) | 117.0 |
| N-H | CP(C)C1=CC=N[N]1 + [H] (hydrogen atom) | 103.3 |
| C-H | [CH2]P(C)c1ccn[nH]1 + [H] (hydrogen atom) | 98.0 |
| C-P | C[P]C + [c]1ccn[nH]1 | 94.1 |
| C-P | [CH3] (methyl radical) + C[P]c1ccn[nH]1 | 70.3 |